**Calculated deprotonation enthalpies (gas phase, 298.15 K, machine-learned potential, ±0.02 eV)**

**C=CC(Cc1ccccc1)NC=COC(C)=O**

ion formed: atom, deprotonation enthalpy (eV)
C=CC(Cc1ccccc1)[N-]C=COC(C)=O: N, 15.653
C=CC(Cc1ccccc1)NC=COC([CH2-])=O: C, 15.660

**NCc1ccccc1CO**

NCc1ccccc1C[O-]: O, 15.843